# Calculated bond lengths and angles (gas phase, atoms numbered as in the SMILES, hydrogens last)

## CC(=O)N[C@@H](C)N=O

| bond | length (Å) |
| --- | --- |
| C1-C2 | 1.507 |
| C2=O3 | 1.219 |
| C2-N4 | 1.360 |
| N4-C5 | 1.430 |
| C5-C6 | 1.521 |
| C5-N7 | 1.490 |
| N7=O8 | 1.207 |

| angle | value (degrees) |
| --- | --- |
| C1-C2-O3 | 122.5 |
| C1-C2-N4 | 115.8 |
| O3-C2-N4 | 121.7 |
| C2-N4-C5 | 120.6 |
| N4-C5-C6 | 113.8 |
| N4-C5-N7 | 111.7 |
| C6-C5-N7 | 106.4 |
| C5-N7-O8 | 114.6 |

## O=S(=O)([C@@H]1CCCN1)[C@@H]1CCNCN1

| bond | length (Å) |
| --- | --- |
| O1=S2 | 1.443 |
| S2=O3 | 1.438 |
| S2-C4 | 1.816 |
| C4-C5 | 1.527 |
| C5-C6 | 1.537 |
| C6-C7 | 1.539 |
| C7-N8 | 1.473 |
| S2-C9 | 1.798 |
| C9-C10 | 1.521 |
| C10-C11 | 1.530 |
| C11-N12 | 1.459 |
| N12-C13 | 1.440 |
| C13-N14 | 1.471 |
| N8-C4 | 1.435 |
| N14-C9 | 1.454 |

| angle | value (degrees) |
| --- | --- |
| O1-S2-O3 | 120.1 |
| O1-S2-C4 | 108.8 |
| O1-S2-C9 | 105.8 |
| O3-S2-C4 | 108.4 |
| O3-S2-C9 | 106.6 |
| C4-S2-C9 | 106.3 |
| S2-C4-C5 | 108.3 |
| S2-C4-N8 | 114.7 |
| C5-C4-N8 | 104.2 |
| C4-C5-C6 | 104.1 |
| C5-C6-C7 | 105.5 |
| C6-C7-N8 | 105.2 |
| C7-N8-C4 | 108.9 |
| S2-C9-C10 | 113.7 |